Electron affinities of radicals (computed, gas phase, 298.15 K, from a machine-learned potential, ±2 kJ/mol)

{"radical": "O=C(O)[CH]C=C=CC1CC1", "anion": "O=C(O)[CH-]C=C=CC1CC1", "electron_affinity_kj_per_mol": 179.2}
{"radical": "COC(=O)[C]1CC(=O)N(N(C)C)C1", "anion": "COC(=O)[C-]1CC(=O)N(N(C)C)C1", "electron_affinity_kj_per_mol": 181.2}
{"radical": "COC(=O)C1[CH]C(=O)N(N(C)C)C1", "anion": "COC(=O)C1[CH-]C(=O)N(N(C)C)C1", "electron_affinity_kj_per_mol": 181.8}